## Conformers (calculated, gas phase, atoms numbered as in the SMILES, hydrogens last, machine-learned potential, ±0.4 kJ/mol)

### O=C(CCF)C(=O)Cc1ccco1

conformer: shape | energy above the lowest (kJ/mol)
1: O1-C2-C3-C4 125°; C2-C3-C4-F5 -59°; O1-C2-C6-O7 145°; C2-C6-C8-C9 -67°; C6-C8-C9-C10 109° | 0.00
2: O1-C2-C3-C4 -17°; C2-C3-C4-F5 -71°; O1-C2-C6-O7 -161°; C2-C6-C8-C9 73°; C6-C8-C9-C10 -97° | 0.68
3: O1-C2-C3-C4 -15°; C2-C3-C4-F5 -71°; O1-C2-C6-O7 167°; C2-C6-C8-C9 -74°; C6-C8-C9-C10 95° | 0.69
4: O1-C2-C3-C4 -17°; C2-C3-C4-F5 -71°; O1-C2-C6-O7 -176°; C2-C6-C8-C9 -174°; C6-C8-C9-C10 -105° | 1.89
5: O1-C2-C3-C4 110°; C2-C3-C4-F5 -58°; O1-C2-C6-O7 -178°; C2-C6-C8-C9 80°; C6-C8-C9-C10 -88° | 3.36

### N#C[C@@H](NC(=O)c1ccccc1)C(=O)O

1: C2-C3-N4-C5 -108°; C3-N4-C5-O6 7°; N4-C5-C7-C8 -21°; C2-C3-C13-O14 -117°; C3-C13-O15-H23 -178° | 0.00
2: C2-C3-N4-C5 -163°; C3-N4-C5-O6 10°; N4-C5-C7-C8 162°; C2-C3-C13-O14 -110°; C3-C13-O15-H23 -179° | 0.06
3: C2-C3-N4-C5 -156°; C3-N4-C5-O6 -8°; N4-C5-C7-C8 20°; C2-C3-C13-O14 -4°; C3-C13-O15-H23 1°; hydrogen bond O15-H···O6 1.75 Å | 3.74
4: C2-C3-N4-C5 -175°; C3-N4-C5-O6 7°; N4-C5-C7-C8 -18°; C2-C3-C13-O14 82°; C3-C13-O15-H23 179° | 6.08
5: C2-C3-N4-C5 72°; C3-N4-C5-O6 -8°; N4-C5-C7-C8 20°; C2-C3-C13-O14 -161°; C3-C13-O15-H23 178° | 9.87